Conformers, calculated (gas phase, atoms numbered as in the SMILES, hydrogens last, ±0.1 kcal/mol):

CS(=O)(=O)c1ccc(O)c(CO)c1

conformer	shape	ΔE (kcal/mol)
1	C1-S2-C5-C6 87°; C7-C8-O9-H19 162°; C8-C10-C11-O12 46°; C10-C11-O12-H22 64°; hydrogen bond O9-H···O12 1.89 Å	0.00
2	C1-S2-C5-C6 85°; C7-C8-O9-H19 -164°; C8-C10-C11-O12 -48°; C10-C11-O12-H22 -65°; hydrogen bond O9-H···O12 1.89 Å	0.21
3	C1-S2-C5-C6 -90°; C7-C8-O9-H19 162°; C8-C10-C11-O12 48°; C10-C11-O12-H22 -175°; hydrogen bond O9-H···O12 1.86 Å	0.93
4	C1-S2-C5-C6 -95°; C7-C8-O9-H19 -2°; C8-C10-C11-O12 64°; C10-C11-O12-H22 -66°	3.22
5	C1-S2-C5-C6 -92°; C7-C8-O9-H19 1°; C8-C10-C11-O12 -62°; C10-C11-O12-H22 64°	3.58

CC(C)(CCl)[C@H]1SC[C@H]1[P@](CS)CS(C)(=O)=O

conformer	shape	ΔE (kcal/mol)
1	C1-C2-C4-Cl5 64°; C1-C2-C6-S7 64°; C8-C9-P10-C11 -61°; C9-P10-C11-S12 -44°; P10-C11-S12-H32 -150°	0.00
2	C1-C2-C4-Cl5 64°; C1-C2-C6-S7 65°; C8-C9-P10-C11 -60°; C9-P10-C11-S12 86°; P10-C11-S12-H32 62°	0.70
3	C1-C2-C4-Cl5 62°; C1-C2-C6-S7 64°; C8-C9-P10-C11 -57°; C9-P10-C11-S12 -56°; P10-C11-S12-H32 -87°	0.77
4	C1-C2-C4-Cl5 64°; C1-C2-C6-S7 65°; C8-C9-P10-C11 -57°; C9-P10-C11-S12 166°; P10-C11-S12-H32 59°	2.09
5	C1-C2-C4-Cl5 65°; C1-C2-C6-S7 -55°; C8-C9-P10-C11 -64°; C9-P10-C11-S12 -178°; P10-C11-S12-H32 155°	2.11

CC(C)(CCl)[C@H]1SC[C@H]1[P@@](CS)CS(C)(=O)=O

conformer	shape	ΔE (kcal/mol)
1	C1-C2-C4-Cl5 -178°; C1-C2-C6-S7 -56°; C8-C9-P10-C11 -159°; C9-P10-C11-S12 171°; P10-C11-S12-H32 -90°	0.00
2	C1-C2-C4-Cl5 -177°; C1-C2-C6-S7 -55°; C8-C9-P10-C11 -165°; C9-P10-C11-S12 169°; P10-C11-S12-H32 58°	0.24
3	C1-C2-C4-Cl5 63°; C1-C2-C6-S7 -57°; C8-C9-P10-C11 -156°; C9-P10-C11-S12 173°; P10-C11-S12-H32 -88°	1.38
4	C1-C2-C4-Cl5 -176°; C1-C2-C6-S7 -49°; C8-C9-P10-C11 -81°; C9-P10-C11-S12 46°; P10-C11-S12-H32 163°	1.84
5	C1-C2-C4-Cl5 -60°; C1-C2-C6-S7 -55°; C8-C9-P10-C11 -162°; C9-P10-C11-S12 49°; P10-C11-S12-H32 -76°	2.17

N#CC[C@H]1CC[C@H](CF)C1

conformer	shape	ΔE (kcal/mol)
1	C2-C3-C4-C5 -62°; C6-C7-C8-F9 -60°	0.00
2	C2-C3-C4-C5 61°; C6-C7-C8-F9 -63°	0.20
3	C2-C3-C4-C5 -177°; C6-C7-C8-F9 -62°	0.30
4	C2-C3-C4-C5 180°; C6-C7-C8-F9 60°	0.68
5	C2-C3-C4-C5 -58°; C6-C7-C8-F9 -174°	0.72

[SiH3]/C=C/C1CCC1

conformer	shape	ΔE (kcal/mol)
1	C2-C3-C4-C5 -127°	0.00
2	C2-C3-C4-C5 -132°	0.90
3	C2-C3-C4-C5 -52°	1.74
4	C2-C3-C4-C5 -51°	3.46

[SiH3]/C=C\C1CCC1

conformer	shape	ΔE (kcal/mol)
1	C2-C3-C4-C5 127°	0.00
2	C2-C3-C4-C5 131°	0.99
3	C2-C3-C4-C5 131°	1.09
4	C2-C3-C4-C5 84°	2.31
5	C2-C3-C4-C5 -47°	3.11